## Dissociation curves (calculated, isolated molecules, molecules kept rigid in the shapes that they have in contact, zero with the same shapes far apart, ±0.1 kcal/mol)

### [SiH3][C@@H](Br)CBr and c1cnc[nH]1, Si···N

distance (Å): interaction energy (kcal/mol)
- 2.69: -4.6
- 2.89: -6.4
- 3.09: -6.8
- 3.29: -6.5
- 3.49: -5.9
- 3.79: -4.8
- 4.09: -3.8
- 4.59: -2.4
- 5.09: -1.6
- 6.09: -0.7
- 7.09: -0.4
- 9.09: -0.1

### CF and NC(N)=O, C···N

- 3.02: -3.3
- 3.22: -5.5
- 3.42: -6.0
- 3.62: -5.7
- 3.82: -5.1
- 4.12: -4.1
- 4.42: -3.2
- 4.92: -2.1
- 5.42: -1.4
- 6.42: -0.7
- 7.42: -0.4
- 9.42: -0.2

### C#C/C=C/C[SiH3] and FC(F)F, Si···F

- 3.29: -2.9
- 3.49: -3.7
- 3.69: -3.8
- 3.89: -3.7
- 4.09: -3.5
- 4.39: -3.0
- 4.69: -2.5
- 5.19: -1.7
- 5.69: -1.1
- 6.69: -0.4
- 7.69: -0.1
- 9.69: 0.0

### CCCS and Cl, S···H

- 1.96: -2.5
- 2.16: -4.7
- 2.36: -5.2
- 2.56: -4.9
- 2.76: -4.3
- 3.06: -3.3
- 3.36: -2.5
- 3.86: -1.5
- 4.36: -0.9
- 5.36: -0.4
- 6.36: -0.2
- 8.36: -0.1

### CC#C[C@@H](C)Cl and FC(F)F, Cl···H

- 2.33: -3.4
- 2.53: -4.4
- 2.73: -4.6
- 2.93: -4.5
- 3.13: -4.2
- 3.43: -3.5
- 3.73: -2.9
- 4.23: -2.0
- 4.73: -1.3
- 5.73: -0.5
- 6.73: -0.2
- 8.73: 0.0

### [OH-] and Cc1ccccc1, O···H

- 1.51: -12.4
- 1.71: -17.0
- 1.91: -18.0
- 2.11: -17.4
- 2.31: -16.0
- 2.61: -13.6
- 2.91: -11.2
- 3.41: -7.9
- 3.91: -5.6
- 4.91: -3.0
- 5.91: -1.8
- 7.91: -0.7